Electron affinities of radicals (computed, gas phase, 298.15 K, ±2 kJ/mol):

radical: anion | electron affinity (kJ/mol)
NC(=O)[C]1CCC(CO)C1: NC(=O)[C-]1CCC(CO)C1 | 146.2
[NH]C(=O)C1CCC(CO)C1: [NH-]C(=O)C1CCC(CO)C1 | 311.4